Bonds broken and formed, computed (isolated molecules, 298.15 K, bond dissociation enthalpies in kJ/mol, machine-learned potential, ±2 kJ/mol):

FC(F)(F)c1ccc(C2C=C2)cc1 + O -> Oc1ccc(C(F)(F)F)cc1 + C1=CC1: ΔH 53.6 kJ/mol
  broken: C-C in FC(F)(F)c1ccc(C2C=C2)cc1 446.0, O-H in O 496.4
  formed: C-O in Oc1ccc(C(F)(F)F)cc1 469.9, C-H in C1=CC1 418.9

FC(F)C1C=C1 + ClCl -> Cl + FC(F)(Cl)C1C=C1: ΔH -127.9 kJ/mol
  broken: H-C in FC(F)C1C=C1 419.5, Cl-Cl in ClCl 242.0
  formed: H-Cl in Cl 431.1, C-Cl in FC(F)(Cl)C1C=C1 358.3

FC(F)C1C=C1Oc1ccccc1 + C -> CC(F)F + C1=C(Oc2ccccc2)C1: ΔH 16.6 kJ/mol
  broken: C-C in FC(F)C1C=C1Oc1ccccc1 390.4, C-H in C 438.0
  formed: C-C in CC(F)F 406.2, C-H in C1=C(Oc2ccccc2)C1 405.6

FC1=CC1 + Cl -> FC1=CC1Cl + [H][H]: ΔH 49.7 kJ/mol
  broken: C-H in FC1=CC1 391.2, Cl-H in Cl 431.1
  formed: C-Cl in FC1=CC1Cl 337.2, H-H in [H][H] 435.4

FCC1C=C1C1CC1 + ClCl -> FCC1C=C1C1CC1Cl + Cl: ΔH -115.6 kJ/mol
  broken: C-H in FCC1C=C1C1CC1 460.8, Cl-Cl in ClCl 242.0
  formed: C-Cl in FCC1C=C1C1CC1Cl 387.3, H-Cl in Cl 431.1